## Acidities of CC(=O)COCCl (calculated, gas phase, 298.15 K, ±1.8 kJ/mol)

ion formed	atom	deprotonation enthalpy (kJ/mol)
CC(=O)[CH-]OCCl	C	1488.0
[CH2-]C(=O)COCCl	C	1489.1